Computed enthalpies of homolysis (gas phase, 298.15 K, from a machine-learned potential, ±2 kJ/mol):

CCC(=O)c1cccc(OC)c1:

{"bond": "C-C", "radicals_formed": "[CH3] (methyl radical) + [CH2]C(=O)c1cccc(OC)c1", "enthalpy_of_homolysis_kj_per_mol": 354.5}
{"bond": "C-C", "radicals_formed": "[CH2]C (ethyl radical) + COc1cccc([C]=O)c1", "enthalpy_of_homolysis_kj_per_mol": 352.6}
{"bond": "C-C", "radicals_formed": "CC[C]=O + COc1c[c]ccc1", "enthalpy_of_homolysis_kj_per_mol": 411.5}
{"bond": "C-O", "radicals_formed": "CCC(=O)c1c[c]ccc1 + C[O] (methoxy radical)", "enthalpy_of_homolysis_kj_per_mol": 428.9}
{"bond": "C-O", "radicals_formed": "CCC(=O)c1cccc([O])c1 + [CH3] (methyl radical)", "enthalpy_of_homolysis_kj_per_mol": 277.4}
{"bond": "C-H", "radicals_formed": "[CH2]CC(=O)c1cccc(OC)c1 + [H] (hydrogen atom)", "enthalpy_of_homolysis_kj_per_mol": 425.5}
{"bond": "C-H", "radicals_formed": "C[CH]C(=O)c1cccc(OC)c1 + [H] (hydrogen atom)", "enthalpy_of_homolysis_kj_per_mol": 383.1}
{"bond": "C-H", "radicals_formed": "CCC(=O)c1[c]ccc(OC)c1 + [H] (hydrogen atom)", "enthalpy_of_homolysis_kj_per_mol": 471.6}
{"bond": "C-H", "radicals_formed": "CCC(=O)c1c[c]cc(OC)c1 + [H] (hydrogen atom)", "enthalpy_of_homolysis_kj_per_mol": 471.9}
{"bond": "C-H", "radicals_formed": "CCC(=O)c1cc[c]c(OC)c1 + [H] (hydrogen atom)", "enthalpy_of_homolysis_kj_per_mol": 474.8}
{"bond": "C-H", "radicals_formed": "[CH2]Oc1cccc(C(=O)CC)c1 + [H] (hydrogen atom)", "enthalpy_of_homolysis_kj_per_mol": 410.8}
{"bond": "C-H", "radicals_formed": "CCC(=O)c1[c]c(OC)ccc1 + [H] (hydrogen atom)", "enthalpy_of_homolysis_kj_per_mol": 470.5}

CCC(=O)c1cccc(S(C)(=O)=O)c1:

{"bond": "C-C", "radicals_formed": "[CH3] (methyl radical) + [CH2]C(=O)c1cccc(S(C)(=O)=O)c1", "enthalpy_of_homolysis_kj_per_mol": 354.3}
{"bond": "C-C", "radicals_formed": "[CH2]C (ethyl radical) + CS(=O)(=O)c1cccc([C]=O)c1", "enthalpy_of_homolysis_kj_per_mol": 357.5}
{"bond": "C-C", "radicals_formed": "CC[C]=O + CS(=O)(=O)c1c[c]ccc1", "enthalpy_of_homolysis_kj_per_mol": 410.3}
{"bond": "C-S", "radicals_formed": "CCC(=O)c1c[c]ccc1 + C[S](=O)=O", "enthalpy_of_homolysis_kj_per_mol": 345.9}
{"bond": "C-S", "radicals_formed": "CCC(=O)c1cccc([S](=O)=O)c1 + [CH3] (methyl radical)", "enthalpy_of_homolysis_kj_per_mol": 301.0}
{"bond": "C-H", "radicals_formed": "[CH2]CC(=O)c1cccc(S(C)(=O)=O)c1 + [H] (hydrogen atom)", "enthalpy_of_homolysis_kj_per_mol": 426.2}
{"bond": "C-H", "radicals_formed": "C[CH]C(=O)c1cccc(S(C)(=O)=O)c1 + [H] (hydrogen atom)", "enthalpy_of_homolysis_kj_per_mol": 381.3}
{"bond": "C-H", "radicals_formed": "CCC(=O)c1[c]ccc(S(C)(=O)=O)c1 + [H] (hydrogen atom)", "enthalpy_of_homolysis_kj_per_mol": 471.7}
{"bond": "C-H", "radicals_formed": "CCC(=O)c1c[c]cc(S(C)(=O)=O)c1 + [H] (hydrogen atom)", "enthalpy_of_homolysis_kj_per_mol": 473.8}
{"bond": "C-H", "radicals_formed": "CCC(=O)c1cc[c]c(S(C)(=O)=O)c1 + [H] (hydrogen atom)", "enthalpy_of_homolysis_kj_per_mol": 479.0}
{"bond": "C-H", "radicals_formed": "[CH2]S(=O)(=O)c1cccc(C(=O)CC)c1 + [H] (hydrogen atom)", "enthalpy_of_homolysis_kj_per_mol": 436.5}
{"bond": "C-H", "radicals_formed": "CCC(=O)c1[c]c(S(C)(=O)=O)ccc1 + [H] (hydrogen atom)", "enthalpy_of_homolysis_kj_per_mol": 474.6}